# Proton affinities (calculated, gas phase, 298.15 K, ±2 kJ/mol)

## Oc1cnccc1Cc1ccccc1

ion formed: atom, proton affinity (kJ/mol)
- Oc1c[nH+]ccc1Cc1ccccc1: N, 963
- [OH2+]c1cnccc1Cc1ccccc1: O, 777

## Oc1cnccc1Cl

- Oc1c[nH+]ccc1Cl: N, 919
- [OH2+]c1cnccc1Cl: O, 703

## Oc1cnccc1F

- Oc1c[nH+]ccc1F: N, 917
- [OH2+]c1cnccc1F: O, 692

## Sc1ccncc1-c1ccccc1

- Sc1cc[nH+]cc1-c1ccccc1: N, 959
- [SH2+]c1ccncc1-c1ccccc1: S, 780

## Sc1ccncc1Br

- Sc1cc[nH+]cc1Br: N, 924
- [SH2+]c1ccncc1Br: S, 747

## Sc1ccncc1Cc1ccccc1

- Sc1cc[nH+]cc1Cc1ccccc1: N, 959
- [SH2+]c1ccncc1Cc1ccccc1: S, 794

## Sc1cnccc1-c1ccccc1

- Sc1c[nH+]ccc1-c1ccccc1: N, 948
- [SH2+]c1cnccc1-c1ccccc1: S, 792

## Sc1cnccc1Cc1ccccc1

- Sc1c[nH+]ccc1Cc1ccccc1: N, 950
- [SH2+]c1cnccc1Cc1ccccc1: S, 805

## Sc1cnccc1Cl

- Sc1c[nH+]ccc1Cl: N, 916
- [SH2+]c1cnccc1Cl: S, 759

## c1ccc(-c2ccncc2-c2ccccc2)cc1

- c1ccc(-c2cc[nH+]cc2-c2ccccc2)cc1: N, 965

## c1ccc(-c2ccncc2C2CC2)cc1

- c1ccc(-c2cc[nH+]cc2C2CC2)cc1: N, 967

## c1ccc(Cc2cnccc2C2CC2)cc1

- c1ccc(Cc2c[nH+]ccc2C2CC2)cc1: N, 975